Electron affinities of radicals (calculated, gas phase, 298.15 K, ±0.02 eV)

radical: anion | electron affinity (eV)
CN1CCC(C[O])CC1: CN1CCC(C[O-])CC1 | 1.913
CN1CCC([NH])CC1: CN1CCC([NH-])CC1 | 0.904
CN1CCC([S])CC1: CN1CCC([S-])CC1 | 2.141
COC1CCN([O])CC1: COC1CCN([O-])CC1 | 0.667
COC1CC[N]CC1: COC1CC[N-]CC1 | 0.915
CON1CCC([S])CC1: CON1CCC([S-])CC1 | 2.244
CSC1CCN([NH])CC1: CSC1CCN([NH-])CC1 | 0.310
CSC1CCN([O])CC1: CSC1CCN([O-])CC1 | 0.752
CSN1CCC([S])CC1: CSN1CCC([S-])CC1 | 2.332